Computed bonds broken and formed (isolated molecules, 298.15 K, bond dissociation enthalpies in kJ/mol, from a machine-learned potential, ±2 kJ/mol)

CC(=O)c1cc(C#N)no1 + OO → CC(=O)O + N#Cc1cc(O)on1; broken C-C in CC(=O)c1cc(C#N)no1 433.1, O-O in OO 209.5; formed C-O in CC(=O)O 457.5, C-O in N#Cc1cc(O)on1 501.5; ΔH 642.6 - 959.0 = -316.4 kJ/mol

C#CCC(=O)c1cccc(C2CC2)c1 + ClCl → C#CCl + O=C(CCl)c1cccc(C2CC2)c1; broken C-C in C#CCC(=O)c1cccc(C2CC2)c1 492.9, Cl-Cl in ClCl 242.0; formed C-Cl in C#CCl 458.6, C-Cl in O=C(CCl)c1cccc(C2CC2)c1 316.2; ΔH 734.9 - 774.8 = -39.9 kJ/mol

COC(=O)CC=CC(=O)CC(=O)O + F → O=C(O)F + COC(=O)CC=CC(C)=O; broken C-C in COC(=O)CC=CC(=O)CC(=O)O 358.3, F-H in F 570.3; formed C-F in O=C(O)F 508.9, C-H in COC(=O)CC=CC(C)=O 404.6; ΔH 928.6 - 913.5 = 15.1 kJ/mol

CC(=O)N1CCOC(C#N)C1 + BrBr → CC(=O)Br + N#CC1CN(Br)CCO1; broken C-N in CC(=O)N1CCOC(C#N)C1 383.1, Br-Br in BrBr 192.5; formed C-Br in CC(=O)Br 290.0, N-Br in N#CC1CN(Br)CCO1 195.4; ΔH 575.6 - 485.4 = 90.2 kJ/mol

O=C(O)c1coc(O)n1 + OO → O=C(O)O + Oc1coc(O)n1; broken C-C in O=C(O)c1coc(O)n1 466.5, O-O in OO 209.5; formed C-O in O=C(O)O 465.2, C-O in Oc1coc(O)n1 493.4; ΔH 676.0 - 958.6 = -282.6 kJ/mol

CSc1ccc2cccc(CO)c2c1 + C → Cc1ccc2cccc(CO)c2c1 + CS; broken C-S in CSc1ccc2cccc(CO)c2c1 366.5, C-H in C 438.0; formed C-C in Cc1ccc2cccc(CO)c2c1 433.4, S-H in CS 360.3; ΔH 804.5 - 793.7 = 10.8 kJ/mol